## Electron affinities of radicals, calculated (isolated molecules, 298.15 K, machine-learned potential, ±0.4 kcal/mol)

radical	anion	electron affinity (kcal/mol)
[O]CCCCN=O	O=NCCCC[O-]	50.7
[O]CCCN=O	O=NCCC[O-]	53.8